**Reaction enthalpies from bond strengths, calculated (isolated molecules, 298.15 K, bond dissociation enthalpies in kJ/mol, ±2 kJ/mol)**

C#CCC=NCC(C)(C)C + Br (hydrogen bromide) -> C#CCBr + C=NCC(C)(C)C: ΔH 50.1 kJ/mol
  broken: C-C in C#CCC=NCC(C)(C)C 327.2, Br-H in Br (hydrogen bromide) 364.7
  formed: C-Br in C#CCBr 236.6, C-H in C=NCC(C)(C)C 405.2

OC=CS + O (water) -> OC=C(O)S + [H][H] (hydrogen): ΔH 86.7 kJ/mol
  broken: C-H in OC=CS 451.7, O-H in O (water) 496.4
  formed: C-O in OC=C(O)S 426.0, H-H in [H][H] (hydrogen) 435.4

CC(=O)C1CCCC(c2ccccc2)O1 + F (hydrogen fluoride) -> CC(=O)F + c1ccc(C2CCCCO2)cc1: ΔH -3.6 kJ/mol
  broken: C-C in CC(=O)C1CCCC(c2ccccc2)O1 337.8, F-H in F (hydrogen fluoride) 570.3
  formed: C-F in CC(=O)F 509.2, C-H in c1ccc(C2CCCCO2)cc1 402.5